## Effects of one substituent (computed, isolated molecules, 298.15 K, from a machine-learned potential, ±2 kJ/mol)

### Bond dissociation enthalpy

| substituent | molecule | product | bond dissociation enthalpy (kJ/mol) |
| --- | --- | --- | --- |
| ethynyl | C#CCOC(=O)C(O)S(C)(=O)=O | C#C[CH2] + CS(=O)(=O)C(O)C([O])=O | 331 |
| cyano | CS(=O)(=O)C(O)C(=O)OCC#N | CS(=O)(=O)C(O)C([O])=O + [CH2]C#N | 335 |
| formyl | CS(=O)(=O)C(O)C(=O)OCC=O | CS(=O)(=O)C(O)C([O])=O + [CH2]C=O | 354 |
| acetyl | CC(=O)COC(=O)C(O)S(C)(=O)=O | [CH2]C(C)=O + CS(=O)(=O)C(O)C([O])=O | 366 |
| chloro | CS(=O)(=O)C(O)C(=O)OCCl | CS(=O)(=O)C(O)C([O])=O + [CH2]Cl | 377 |
| nitro | CS(=O)(=O)C(O)C(=O)OC[N+](=O)[O-] | CS(=O)(=O)C(O)C([O])=O + [CH2][N+](=O)[O-] | 379 |
| trifluoromethyl | CS(=O)(=O)C(O)C(=O)OCC(F)(F)F | CS(=O)(=O)C(O)C([O])=O + [CH2]C(F)(F)F | 382 |
| acetamido | CC(=O)NCOC(=O)C(O)S(C)(=O)=O | [CH2]NC(C)=O + CS(=O)(=O)C(O)C([O])=O | 385 |
| H | COC(=O)C(O)S(C)(=O)=O | [CH3] + CS(=O)(=O)C(O)C([O])=O | 388 |
| carbamoyl | CS(=O)(=O)C(O)C(=O)OCC(N)=O | CS(=O)(=O)C(O)C([O])=O + [CH2]C(N)=O | 388 |
| dimethylamino | CN(C)COC(=O)C(O)S(C)(=O)=O | [CH2]N(C)C + CS(=O)(=O)C(O)C([O])=O | 390 |
| amino | CS(=O)(=O)C(O)C(=O)OCN | CS(=O)(=O)C(O)C([O])=O + [CH2]N | 390 |
| methylsulfonyl | CS(=O)(=O)COC(=O)C(O)S(C)(=O)=O | [CH2]S(C)(=O)=O + CS(=O)(=O)C(O)C([O])=O | 394 |
| methyl | CCOC(=O)C(O)S(C)(=O)=O | [CH2]C + CS(=O)(=O)C(O)C([O])=O | 399 |
| methoxy | COCOC(=O)C(O)S(C)(=O)=O | [CH2]OC + CS(=O)(=O)C(O)C([O])=O | 400 |
| isopropyl | CC(C)COC(=O)C(O)S(C)(=O)=O | [CH2]C(C)C + CS(=O)(=O)C(O)C([O])=O | 404 |
| benzyl | CS(=O)(=O)C(O)C(=O)OCCc1ccccc1 | CS(=O)(=O)C(O)C([O])=O + [CH2]Cc1ccccc1 | 404 |
| tert-butyl | CC(C)(C)COC(=O)C(O)S(C)(=O)=O | [CH2]C(C)(C)C + CS(=O)(=O)C(O)C([O])=O | 408 |
| aminomethyl | CS(=O)(=O)C(O)C(=O)OCCN | CS(=O)(=O)C(O)C([O])=O + [CH2]CN | 409 |
| fluoro | CS(=O)(=O)C(O)C(=O)OCF | CS(=O)(=O)C(O)C([O])=O + [CH2]F | 409 |

### Hydrogenation of the C#C bond to C=C with [H][H]

| substituent | molecule | product | reaction enthalpy (kJ/mol) |
| --- | --- | --- | --- |
| cyano | N#CCC#CCC(N)=O | N#CCC=CCC(N)=O | -176 |
| hydroxy | NC(=O)CC#CCO | NC(=O)CC=CCO | -173 |
| bromo | NC(=O)CC#CCBr | NC(=O)CC=CCBr | -173 |
| fluoro | NC(=O)CC#CCF | NC(=O)CC=CCF | -173 |
| dimethylamino | CN(C)CC#CCC(N)=O | CN(C)CC=CCC(N)=O | -172 |
| acetoxy | CC(=O)OCC#CCC(N)=O | CC(=O)OCC=CCC(N)=O | -172 |
| methoxy | COCC#CCC(N)=O | COCC=CCC(N)=O | -171 |
| methylsulfonyl | CS(=O)(=O)CC#CCC(N)=O | CS(=O)(=O)CC=CCC(N)=O | -171 |
| trifluoromethyl | NC(=O)CC#CCC(F)(F)F | NC(=O)CC=CCC(F)(F)F | -170 |
| mercapto | NC(=O)CC#CCS | NC(=O)CC=CCS | -167 |
| methoxycarbonyl | COC(=O)CC#CCC(N)=O | COC(=O)CC=CCC(N)=O | -165 |
| methylthio | CSCC#CCC(N)=O | CSCC=CCC(N)=O | -165 |
| phenyl | NC(=O)CC#CCc1ccccc1 | NC(=O)CC=CCc1ccccc1 | -164 |
| hydroxymethyl | NC(=O)CC#CCCO | NC(=O)CC=CCCO | -163 |
| benzyl | NC(=O)CC#CCCc1ccccc1 | NC(=O)CC=CCCc1ccccc1 | -163 |
| vinyl | C=CCC#CCC(N)=O | C=CCC=CCC(N)=O | -161 |
| cyclopropyl | NC(=O)CC#CCC1CC1 | NC(=O)CC=CCC1CC1 | -161 |
| H | CC#CCC(N)=O | CC=CCC(N)=O | -160 |
| ethyl | CCCC#CCC(N)=O | CCCC=CCC(N)=O | -159 |
| isopropyl | CC(C)CC#CCC(N)=O | CC(C)CC=CCC(N)=O | -158 |